Enthalpies of isomers, computed (isolated molecules, 298.15 K)

C7H13NO2 (±0.5 kcal/mol):

isomer: ΔH relative to the lowest isomer listed (kcal/mol)
CO[C@H]1CCC[C@H](C=O)N1: 0.0
CO[C@H](CC1CCC1)N=O: 66.5
CN(C)[C@H]1C[C@@H]1CC(=O)O: 0.9
C=C[C@H](O)N/C=C\COC: 29.8

C7H9F2N (±0.2 kcal/mol):

CC#CC/C(=N\C)C(F)F: 0.0
CC#CC/C(=N/C)C(F)F: 3.6

C4H7BrN2O (±0.18 kcal/mol):

NC(=O)C/C=N/CBr: 0.0
NC(=O)C/C=N\CBr: 2.9

C5H6BrNO (±0.4 kcal/mol):

C#C[C@H](Br)CC(N)=O: 18.7
C=C(Br)/C=C/C(N)=O: 0.2
NC(=O)[C@H]1C=C(Br)C1: 11.6
N#C[C@H](Br)CCC=O: 5.3
CC(=O)C[C@H](Br)C#N: 0.0
N#CC[C@H](Br)CC=O: 1.8
N#C[C@H]1C[C@H](Br)CO1: 8.9
CC(=O)NC1=C[C@H]1Br: 32.3

C12H18ClN3O2S (±0.3 kcal/mol):

OCC[C@H]1[C@H](CSc2n[nH]cc2Cl)CC[C@H]1/C=N/O: 1.1
OCC[C@H]1[C@@H](CSc2n[nH]cc2Cl)CC[C@H]1/C=N/O: 5.8
OCC[C@H]1[C@H](CSc2n[nH]cc2Cl)CC[C@@H]1/C=N/O: 0.7
OCC[C@H]1[C@H](CSc2n[nH]cc2Cl)CC[C@@H]1/C=N\O: 0.0

C8H16O2 (±0.2 kcal/mol):

CO[C@@H]1CC[C@H](OC)CC1: 0.3
CO[C@@H]1CC[C@@H](OC)CC1: 0.0